**Electron affinities of radicals (computed, isolated molecules, 298.15 K, from a machine-learned potential, ±2 kJ/mol)**

| radical | anion | electron affinity (kJ/mol) |
| --- | --- | --- |
| CC(C)(C)CC=Cc1cccc(C[O])c1 | CC(C)(C)CC=Cc1cccc(C[O-])c1 | 212 |
| CC(C)(C)CC#CC[NH] | CC(C)(C)CC#CC[NH-] | 95 |
| [CH2]C(=O)OC(=C)C1CC1 | C=C(OC([CH2-])=O)C1CC1 | 194 |
| CC#C[C]1C(=O)NC(=O)C1c1ccco1 | CC#C[C-]1C(=O)NC(=O)C1c1ccco1 | 223 |
| CC#CC1[C](c2ccco2)C(=O)NC1=O | CC#CC1C(=O)NC(=O)[C-]1c1ccco1 | 212 |
| CSCOC(=O)[N]COC(C)=O | CSCOC(=O)[N-]COC(C)=O | 320 |
| [CH2]C(=O)OCNC(=O)OCSC | [CH2-]C(=O)OCNC(=O)OCSC | 210 |